## Vibrations of N/N=C/Oc1ccccc1, C7H8N2O, calculated (gas phase, harmonic)

Harmonic vibrations (cm^-1): 47, 72, 141, 233, 246, 325, 356, 374, 420, 502, 585, 617, 640, 705, 771, 827, 841, 858, 914, 932, 982, 1001, 1018, 1044, 1098, 1126, 1169, 1178, 1191, 1270, 1299, 1324, 1354, 1410, 1492, 1531, 1641, 1647, 1670, 1726, 3082, 3187, 3194, 3203, 3210, 3216, 3478, 3614
Zero-point energy: 375.4 kJ/mol
Entropy at 298.15 K (vibrations below 60 cm^-1 counted as 60): 391.9 J/(mol K)
Rotational constants (GHz): 4.398, 0.657, 0.582